# Proton affinities, calculated (isolated molecules, 298.15 K, ±0.03 eV)

## O=[N+]([O-])c1cccc(COc2ccccc2)c1

ion formed: atom; proton affinity (eV)
O=[N+]([O-])c1cccc(C[OH+]c2ccccc2)c1: O; 8.194

## OB(O)Cc1cccc(CF)c1

OB([OH2+])Cc1cccc(CF)c1: O; 8.119

## OCCCc1cccc(Cc2ccccc2)c1

[OH2+]CCCc1cccc(Cc2ccccc2)c1: O; 9.235